Calculated reaction enthalpies from bond strengths (gas phase, 298.15 K, bond dissociation enthalpies in kJ/mol, ±2 kJ/mol)

COCC(C)CCN + Cl → CC(CCl)CCN + CO: ΔH -6.1 kJ/mol
  broken: C-O in COCC(C)CCN 362.7, Cl-H in Cl 431.1
  formed: C-Cl in CC(CCl)CCN 361.8, O-H in CO 438.1